Bond strengths (calculated, isolated molecules, 298.15 K, some bonds left out, machine-learned potential, ±2 kJ/mol)

**CC(C)(C)c1ccccc1S**

| bond | radicals formed | bond dissociation enthalpy (kJ/mol) |
| --- | --- | --- |
| C-C | [CH3] + C[C](C)c1ccccc1S | 317.3 |
| S-H | CC(C)(C)c1ccccc1[S] + [H] | 335.7 |
| C-S | CC(C)(C)c1[c]cccc1 + [SH] | 344.8 |
| C-C | C[C](C)C + Sc1[c]cccc1 | 395.2 |
| C-H | [CH2]C(C)(C)c1ccccc1S + [H] | 415.5 |
| C-H | CC(C)(C)c1[c]cccc1S + [H] | 459.9 |
| C-H | CC(C)(C)c1ccc[c]c1S + [H] | 466.6 |
| C-H | CC(C)(C)c1cc[c]cc1S + [H] | 472.6 |
| C-H | CC(C)(C)c1c[c]ccc1S + [H] | 472.8 |

**NCc1cccc2ccc(N)cc12**

| bond | radicals formed | bond dissociation enthalpy (kJ/mol) |
| --- | --- | --- |
| C-N | [NH2] + [CH2]c1cccc2ccc(N)cc12 | 301.0 |
| C-H | N[CH]c1cccc2ccc(N)cc12 + [H] | 334.6 |
| N-H | [NH]c1ccc2cccc(CN)c2c1 + [H] | 374.4 |
| C-C | [CH2]N + Nc1ccc2ccc[c]c2c1 | 398.8 |
| N-H | [NH]Cc1cccc2ccc(N)cc12 + [H] | 417.2 |
| C-N | NCc1cccc2cc[c]cc12 + [NH2] | 437.4 |
| C-H | NCc1[c]ccc2ccc(N)cc12 + [H] | 469.9 |
| C-H | NCc1cccc2ccc(N)[c]c12 + [H] | 470.1 |
| C-H | NCc1c[c]cc2ccc(N)cc12 + [H] | 472.2 |
| C-H | NCc1cccc2[c]cc(N)cc12 + [H] | 472.4 |
| C-H | NCc1cc[c]c2ccc(N)cc12 + [H] | 472.8 |
| C-H | NCc1cccc2c[c]c(N)cc12 + [H] | 473.6 |

**CC(=O)C1CC(C)OC1=O**

| bond | radicals formed | bond dissociation enthalpy (kJ/mol) |
| --- | --- | --- |
| C-C | C[C]=O + CC1C[CH]C(=O)O1 | 330.6 |
| C-C | [CH3] + CC1CC([C]=O)C(=O)O1 | 370.0 |
| C-H | CC(=O)[C]1CC(C)OC1=O + [H] | 376.0 |
| C-C | CC(=O)C1C[CH]OC1=O + [CH3] | 381.1 |
| C-H | C[C]1CC(C(C)=O)C(=O)O1 + [H] | 404.7 |
| C-H | [CH2]C(=O)C1CC(C)OC1=O + [H] | 405.3 |
| C-H | CC(=O)C1[CH]C(C)OC1=O + [H] | 420.1 |
| C-H | [CH2]C1CC(C(C)=O)C(=O)O1 + [H] | 432.9 |

**COC(=O)CC=C=CBr**

| bond | radicals formed | bond dissociation enthalpy (kJ/mol) |
| --- | --- | --- |
| C-Br | [CH]=C=CCC(=O)OC + [Br] | 238.8 |
| C-C | [CH2]C(=O)OC + [CH]=C=CBr | 311.3 |
| C-C | CO[C]=O + [CH2]C=C=CBr | 329.0 |
| C-H | COC(=O)[CH]C=C=CBr + [H] | 343.5 |
| C-O | [CH3] + [O]C(=O)CC=C=CBr | 370.6 |
| C-H | COC(=O)C[C]=C=CBr + [H] | 371.1 |
| C-H | COC(=O)CC=C=[C]Br + [H] | 395.2 |
| C-H | [CH2]OC(=O)CC=C=CBr + [H] | 417.0 |
| C-O | C[O] + O=[C]CC=C=CBr | 419.8 |

**O=C1CC(C(F)(F)F)CN1Cc1ccccc1**

| bond | radicals formed | bond dissociation enthalpy (kJ/mol) |
| --- | --- | --- |
| C-N | O=C1CC(C(F)(F)F)C[N]1 + [CH2]c1ccccc1 | 352.1 |
| C-H | O=C1CC(C(F)(F)F)CN1[CH]c1ccccc1 + [H] | 361.8 |
| C-H | O=C1CC(C(F)(F)F)[CH]N1Cc1ccccc1 + [H] | 389.0 |
| C-H | O=C1[CH]C(C(F)(F)F)CN1Cc1ccccc1 + [H] | 403.9 |
| C-C | [CH2]N1CC(C(F)(F)F)CC1=O + [c]1ccccc1 | 404.7 |
| C-C | O=C1C[CH]CN1Cc1ccccc1 + F[C](F)F | 410.4 |
| C-H | O=C1C[C](C(F)(F)F)CN1Cc1ccccc1 + [H] | 415.2 |
| C-H | O=C1CC(C(F)(F)F)CN1Cc1[c]cccc1 + [H] | 471.0 |
| C-H | O=C1CC(C(F)(F)F)CN1Cc1c[c]ccc1 + [H] | 471.6 |
| C-H | O=C1CC(C(F)(F)F)CN1Cc1cc[c]cc1 + [H] | 472.5 |
| C-F | O=C1CC([C](F)F)CN1Cc1ccccc1 + [F] | 533.6 |

**[O-][O+]=Cc1ccc(Cl)cc1**

| bond | radicals formed | bond dissociation enthalpy (kJ/mol) |
| --- | --- | --- |
| C-Cl | [O-][O+]=Cc1cc[c]cc1 + [Cl] | 404.6 |
| C-H | [O-][O+]=[C]c1ccc(Cl)cc1 + [H] | 456.8 |
| C-H | [O-][O+]=Cc1[c]cc(Cl)cc1 + [H] | 461.7 |
| C-H | [O-][O+]=Cc1c[c]c(Cl)cc1 + [H] | 481.2 |